Reaction energies, calculated (gas phase, 298.15 K, machine-learned potential, ±2 kJ/mol):

reaction	type	heat of reaction (kJ/mol)	Gibbs energy of reaction (kJ/mol)
CCC(=O)NCC1CC1 + [H][H] ⇌ CCCCNC(=O)CC	opening of the three-membered ring with hydrogen	-150.2	-118.9
CCC(=O)NCC1CC1 + ClCl ⇌ CCC(=O)NC(Cl)C1CC1 + Cl	chlorination of a saturated carbon	-133.2	-131.4
CCC(=O)NCC1CC1 + [H][H] ⇌ CCC(=O)NCC(C)C	opening of the three-membered ring with hydrogen	-159.2	-126.6
CCC(=O)NCC1CC1 + ClCl ⇌ O=C(CCCl)NCC1CC1 + Cl	chlorination of a saturated carbon	-120.7	-116.9
CCC(=O)NCC1CC1 + C ⇌ CCC + O=CNCC1CC1	exchange of groups with methane	36.0	29.8
CCC(=O)NCC1CC1 + O ⇌ CCC(=O)O + NCC1CC1	hydrolysis of the C(=O)-N bond	23.4	17.6
CCC(=O)NCC1CC1 + C ⇌ CC1CC1 + CCC(=O)NC	exchange of groups with methane	21.3	9.8
CCC(=O)NCC=O + OO ⇌ CCC(=O)NCC(=O)O + O	oxidation of the C(=O)-H group with hydrogen peroxide	-367.4	-362.4
CCC(=O)NCC=O + ClCl ⇌ O=CCNC(=O)CCCl + Cl	chlorination of a saturated carbon	-119.3	-115.3
CCC(=O)NCC=O + C ⇌ CCC + O=CCNC=O	exchange of groups with methane	37.2	31.8
CCC(=O)NCC=O + CO ⇌ CCC(=O)NCC(O)OC	addition of methanol to the carbonyl group	-58.4	-1.7
CCC(=O)NCC=O + NO ⇌ CCC(=O)NCC=NO + O	oxime formation	-50.0	-44.5
CCC(=O)NCC=O + O ⇌ CCC(=O)NCC(O)O	hydration of the carbonyl group	-38.9	11.0
CCC(=O)NCC=O + C ⇌ CC=O + CCC(=O)NC	exchange of groups with methane	19.8	7.9
CCC(=O)NCC=O + [H][H] ⇌ CCC(=O)NCCO	hydrogenation of the C=O bond	-76.6	-37.7
CCC(=O)NCCN + ClCl ⇌ CCC(=O)NC(Cl)CN + Cl	chlorination of a saturated carbon	-127.7	-122.7
CCC(=O)NCCN + O ⇌ CCC(=O)O + NCCN	hydrolysis of the C(=O)-N bond	26.8	21.5
CCC(=O)NCCN + ClCl ⇌ CC(Cl)C(=O)NCCN + Cl	chlorination of a saturated carbon	-126.6	-122.6
CCC(=O)NCCN + C ⇌ CCNC(=O)CC + CN	exchange of groups with methane	25.8	16.4
CCC(=O)NCCN + C ⇌ CCC + NCCNC=O	exchange of groups with methane	35.3	29.8
CCC(=O)NCCO ⇌ CCC(=O)NCC=O + [H][H]	loss of hydrogen from the alcohol	76.6	37.7
CCC(=O)NCCO + C ⇌ CCC + O=CNCCO	exchange of groups with methane	37.8	31.8
CCC(=O)NCCO + O ⇌ CCC(=O)O + NCCO	hydrolysis of the C(=O)-N bond	22.7	16.2
CCC(=O)NCCO + C ⇌ CCC(=O)NC + CCO	exchange of groups with methane	27.9	13.7
CCC(=O)NCCO + ClCl ⇌ CC(Cl)C(=O)NCCO + Cl	chlorination of a saturated carbon	-125.1	-120.8
CCC(=O)NCCO ⇌ C=CNC(=O)CC + O	loss of water	29.7	-18.7
CCC(=O)NCCO + ClCl ⇌ CCC(=O)NC(Cl)CO + Cl	chlorination of a saturated carbon	-134.7	-133.5